Reaction energies, calculated (gas phase, 298.15 K, from a machine-learned potential, ±4 kJ/mol):

reaction	type	reaction enthalpy (kJ/mol)	Gibbs energy of reaction (kJ/mol)
FC(F)(F)Oc1cc(Cl)cnn1 + Cl ⇌ FC(F)(F)Oc1cccnn1 + ClCl	reverse of the chlorination of the aromatic ring	115	113
FC(F)(F)Oc1nnccc1Cl + Cl ⇌ FC(F)(F)Oc1cccnn1 + ClCl	reverse of the chlorination of the aromatic ring	108	106
O=[N+]([O-])c1sc2c(OC(F)(F)F)cncc2c1OC(F)(F)F + O ⇌ FC(F)(F)Oc1csc2c(OC(F)(F)F)cncc12 + O[N+](=O)[O-]	reverse of the nitration of the aromatic ring with nitric acid	80	73
FC(F)(F)Oc1cnc(Cl)c2c(OC(F)(F)F)csc12 + Cl ⇌ FC(F)(F)Oc1csc2c(OC(F)(F)F)cncc12 + ClCl	reverse of the chlorination of the aromatic ring	117	115
FC(F)(F)Oc1nccc(Cl)c1C(F)(F)Cl + Cl ⇌ FC(F)(F)Oc1ncccc1C(F)(F)Cl + ClCl	reverse of the chlorination of the aromatic ring	92	89
O=[N+]([O-])c1ccnc(OC(F)(F)F)c1C(F)(F)Cl + O ⇌ FC(F)(F)Oc1ncccc1C(F)(F)Cl + O[N+](=O)[O-]	reverse of the nitration of the aromatic ring with nitric acid	73	67